# Enthalpies of isomers, calculated (isolated molecules, 298.15 K, ±0.2 kcal/mol)

## C4H8O3S2

isomer,relative enthalpy (kcal/mol)
CS(=O)(=O)/C=C(\O)CS,0.0
CS(=O)(=O)/C=C(/O)CS,5.9

## C6H7N3O3

isomer,relative enthalpy (kcal/mol)
O/N=C/c1cc(O)cc(NO)n1,0.0
O/N=C\c1cc(O)cc(NO)n1,1.5

## C7H9N3O

isomer,relative enthalpy (kcal/mol)
NNc1ccc(/C=N/O)cc1,0.0
NNc1ccc(/C=N\O)cc1,1.8